## Molecules in contact, computed (gas phase, best geometry found, against the relaxed molecules far apart, machine-learned potential, ±0.4 kJ/mol)

| pair | energy gained on contact (kJ/mol) | closest contact |
| --- | --- | --- |
| F[C@@H](S)CBr with hydrogen cyanide, C#N | 20 | H···N 2.58 Å |
| C#CC/C=N/N with acetamide, CC(N)=O | 41 | N···H 2.08 Å |